Distorted molecules, calculated positions (nm), displacements from the relaxed shape (nm), forces (kJ/mol/nm, ±9) and work on the way back, half of force times distance (kJ/mol). Atoms in the order of the SMILES, hydrogens last

COC[C@H]1CC[C@@H](C(F)F)CC1

atom x y z dx dy dz Fx Fy Fz work
C1 -0.1453 0.1593 -0.3020 0.0075 0.0037 0.0077 -6681 -1033 -4346 43.7
O2 -0.1132 0.0961 -0.1971 -0.0088 -0.0006 -0.0056 6050 -2624 4702 39.0
C3 0.0333 0.1008 -0.2044 -0.0035 0.0022 -0.0179 132 3783 7357 61.9
C4 0.0942 0.0495 -0.0733 0.0110 0.0159 -0.0156 -2793 -3525 3862 73.5
C5 0.0326 0.1090 0.0575 0.0008 -0.0003 -0.0072 2216 1339 644 1.6
C6 0.0723 0.0378 0.1944 -0.0059 -0.0064 -0.0003 862 2920 -689 11.8
C7 0.0382 -0.1033 0.2063 -0.0021 0.0006 0.0033 2823 -2611 -1487 6.2
C8 -0.0997 -0.1259 0.2225 0.0087 -0.0044 0.0003 -5777 784 -791 27.0
F9 -0.1501 -0.0493 0.3300 -0.0016 0.0103 -0.0068 490 -1524 -1 8.2
F10 -0.1377 -0.2679 0.2404 0.0003 -0.0141 0.0034 908 3408 -295 24.4
C11 0.0856 -0.1773 0.0642 -0.0039 0.0014 -0.0146 5281 -909 8397 72.2
C12 0.0408 -0.1193 -0.0480 -0.0020 -0.0058 0.0030 1053 6364 -4721 26.6
H13 -0.2563 0.1546 -0.2994 0.0050 0.0022 0.0063 186 284 -720 1.5
H14 -0.1241 0.2544 -0.3117 -0.0040 -0.0053 0.0065 1548 4982 135 15.9
H15 -0.1152 0.1133 -0.3912 0.0032 0.0124 0.0070 506 -897 -1596 10.3
H16 0.0844 0.2071 -0.2001 0.0119 0.0049 -0.0083 -1853 -1136 -779 10.6
H17 0.0857 0.0506 -0.2689 0.0081 0.0059 0.0042 1469 -2946 -4749 12.7
H18 0.2010 0.0384 -0.0521 0.0083 -0.0006 0.0054 69 513 -1092 2.8
H19 0.0615 0.2172 0.0657 -0.0050 0.0044 0.0045 144 -702 146 1.6
H20 -0.0703 0.1173 0.0545 0.0069 0.0042 -0.0059 -2201 -258 -530 6.6
H21 0.1800 0.0566 0.2045 -0.0071 0.0058 0.0036 47 -631 -82 2.1
H22 0.0345 0.0905 0.2833 -0.0037 -0.0074 0.0026 -324 215 -598 1.0
H23 0.0839 -0.1442 0.2988 -0.0020 0.0036 0.0068 311 -178 -771 3.3
H24 -0.1637 -0.0703 0.1387 0.0064 0.0129 -0.0024 1083 -2215 1095 12.1
H25 0.2056 -0.1900 0.0883 0.0068 -0.0113 0.0070 -2402 862 -1240 17.4
H26 0.0617 -0.2762 0.0731 0.0040 0.0066 -0.0099 -1120 -2620 202 11.9
H27 -0.0604 -0.1089 -0.0556 0.0052 0.0118 0.0053 -2635 -26 -225 7.6
H28 0.0797 -0.1531 -0.1371 -0.0055 0.0141 -0.0009 610 -1621 -1827 12.3

Sum of the work: 525.8 kJ/mol. Energy above the relaxed shape: 534.0 kJ/mol

NC/C=C/C(=O)CCO

atom x y z dx dy dz Fx Fy Fz work
N1 0.3513 0.0580 -0.0854 -0.0012 0.0057 -0.0005 878 -4246 369 12.7
C2 0.2880 0.0040 0.0332 -0.0017 0.0025 -0.0021 1624 -154 961 2.6
C3 0.1421 -0.0038 0.0385 0.0025 0.0014 -0.0005 -2643 8 -283 3.2
C4 0.0568 0.0309 -0.0632 -0.0016 0.0008 -0.0020 1445 -419 1519 2.8
C5 -0.0879 0.0226 -0.0550 0.0010 0.0005 0.0009 -2100 338 -907 1.4
O6 -0.1557 0.0554 -0.1547 -0.0016 0.0016 -0.0006 956 -393 1226 1.4
C7 -0.1620 -0.0255 0.0726 -0.0047 0.0007 0.0024 2650 -484 -493 7.0
C8 -0.3083 -0.0196 0.0618 0.0003 -0.0004 0.0030 -583 924 -970 1.7
O9 -0.3555 -0.1032 -0.0399 0.0030 0.0030 0.0009 -437 -718 -763 2.1
H10 0.3304 -0.0039 -0.1641 0.0021 0.0004 0.0010 181 535 198 -0.4
H11 0.3246 0.1460 -0.1053 0.0029 -0.0005 -0.0008 -1158 3404 -771 2.2
H12 0.3219 0.0654 0.1197 -0.0010 0.0033 -0.0002 -180 -352 -368 0.5
H13 0.3314 -0.0980 0.0540 0.0028 0.0008 -0.0009 -395 874 -229 0.1
H14 0.0949 -0.0392 0.1339 -0.0022 0.0027 0.0021 642 241 -869 1.3
H15 0.0976 0.0692 -0.1548 0.0000 0.0026 0.0004 -61 38 -325 0.0
H16 -0.1280 -0.1301 0.0885 -0.0014 -0.0008 -0.0007 -237 453 46 0.0
H17 -0.1226 0.0332 0.1558 0.0002 -0.0005 0.0010 -138 17 145 -0.1
H18 -0.3378 0.0838 0.0394 0.0014 0.0000 0.0002 -89 -75 318 0.0
H19 -0.3519 -0.0516 0.1548 0.0019 -0.0010 0.0021 -361 -100 234 0.0
H20 -0.3271 -0.0712 -0.1277 -0.0008 -0.0002 -0.0034 8 109 964 1.7

Sum of the work: 40.4 kJ/mol. Energy above the relaxed shape: 39.5 kJ/mol

CC(C)(C)N(C(=O)O)[C@@H]1CO1

atom x y z dx dy dz Fx Fy Fz work
C1 -0.0598 -0.0564 -0.1787 0.0131 0.0122 -0.0082 -6475 -5621 5385 98.8
C2 -0.0371 -0.1002 -0.0183 0.0023 -0.0157 0.0041 -1779 7298 -2443 64.3
C3 -0.1807 -0.0981 0.0544 -0.0129 -0.0163 -0.0054 10130 12847 5327 184.4
C4 0.0408 -0.2157 -0.0013 0.0070 0.0020 0.0046 268 -2146 -484 2.3
N5 0.0459 0.0382 0.0211 -0.0026 0.0094 0.0010 212 -844 -354 4.4
C6 0.1154 0.0402 0.1372 0.0043 0.0159 -0.0036 -7786 -7937 2154 83.7
O7 0.0741 -0.0487 0.2318 -0.0193 0.0096 0.0043 2936 3805 -3117 16.8
O8 0.1952 0.1320 0.1507 -0.0072 0.0080 -0.0053 5838 3135 5332 22.6
C9 0.0654 0.1539 -0.0685 0.0086 0.0087 -0.0066 -3581 -1083 2500 28.4
C10 0.0449 0.2849 -0.0011 0.0083 0.0070 0.0043 -4603 -8310 -1378 51.2
O11 -0.0740 0.2252 -0.0865 -0.0087 0.0097 -0.0029 3975 -258 18 18.6
H12 0.0228 -0.0669 -0.2262 0.0057 0.0039 0.0058 5189 -581 -3104 -4.7
H13 -0.1264 -0.1730 -0.1921 0.0086 -0.0200 0.0076 1378 3643 -790 33.5
H14 -0.1128 0.0348 -0.1951 0.0153 0.0121 -0.0039 -586 37 10 4.3
H15 -0.2335 -0.1639 0.0307 -0.0009 0.0002 0.0009 -8112 -9482 -3932 -0.9
H16 -0.2127 0.0143 0.0440 0.0080 0.0022 0.0008 -151 -2291 -568 3.4
H17 -0.1663 -0.0932 0.1689 -0.0209 -0.0010 0.0032 145 -757 -1648 3.8
H18 0.1297 -0.2364 -0.0552 0.0023 -0.0200 0.0068 1237 809 -139 7.1
H19 0.0400 -0.2413 0.0985 -0.0152 -0.0016 0.0005 907 -400 2164 6.0
H20 -0.0185 -0.2923 -0.0414 0.0105 0.0046 0.0050 -1309 -1337 -737 11.8
H21 0.2325 0.1159 0.2533 -0.0061 0.0069 0.0093 -1278 677 -3585 10.4
H22 0.1294 0.1313 -0.1523 0.0134 -0.0034 -0.0004 -254 696 -432 2.8
H23 0.0024 0.2794 0.0879 -0.0118 -0.0073 -0.0120 -546 694 3980 23.2
H24 0.0902 0.3432 -0.0549 0.0050 -0.0196 -0.0031 4247 7405 -4156 55.5

Sum of the work: 731.7 kJ/mol. Energy above the relaxed shape: 735.5 kJ/mol

N#CCCOS(=O)(=O)O

atom x y z dx dy dz Fx Fy Fz work
N1 -0.2364 0.0212 0.0672 -0.0016 0.0024 -0.0006 2708 -2351 626 5.2
C2 -0.1472 -0.0557 0.0863 -0.0002 -0.0013 0.0021 -2319 2153 -628 1.8
C3 -0.0251 -0.1383 0.0983 0.0019 -0.0018 -0.0004 -969 -63 187 0.9
C4 0.0744 -0.0984 -0.0073 -0.0011 0.0003 0.0003 141 448 53 0.0
O5 0.1138 0.0405 0.0086 0.0015 0.0014 0.0019 -396 -550 -299 1.0
S6 0.0605 0.1475 -0.0969 -0.0003 0.0001 0.0010 560 -311 -1508 0.9
O7 -0.0058 0.0807 -0.2051 0.0001 0.0017 -0.0023 277 95 924 1.0
O8 0.1683 0.2346 -0.1232 -0.0004 0.0001 -0.0027 -84 -131 274 0.4
O9 -0.0401 0.2278 -0.0140 0.0023 -0.0004 -0.0005 -1253 141 629 1.6
H10 0.0165 -0.1219 0.1972 0.0027 -0.0013 -0.0012 13 -75 136 0.0
H11 -0.0537 -0.2447 0.0877 -0.0003 -0.0030 -0.0008 248 495 40 0.8
H12 0.1633 -0.1559 0.0064 -0.0033 -0.0002 -0.0012 620 -252 79 1.0
H13 0.0366 -0.1160 -0.1063 -0.0005 0.0002 0.0013 -176 119 -402 0.2
H14 -0.1247 0.1781 -0.0003 -0.0004 0.0011 0.0015 630 282 -110 0.1

Sum of the work: 14.8 kJ/mol. Energy above the relaxed shape: 14.9 kJ/mol